# Effects of one substituent, computed (gas phase)

## Length of the C:N bond

| substituent | molecule | length of the C:N bond (Å) |
| --- | --- | --- |
| propynyl | CC#Cc1cc(N)on1 | 1.316 |
| ethynyl | C#Cc1cc(N)on1 | 1.316 |
| 4-aminophenyl | Nc1ccc(-c2cc(N)on2)cc1 | 1.313 |
| chloro | Nc1cc(Cl)no1 | 1.305 |
| H | Nc1ccno1 | 1.306 |
| dimethylamino | CN(C)c1cc(N)on1 | 1.316 |
| carbamoyl | NC(=O)c1cc(N)on1 | 1.310 |
| carboxy | Nc1cc(C(=O)O)no1 | 1.310 |
| trifluoromethyl | Nc1cc(C(F)(F)F)no1 | 1.306 |
| 4-nitrophenyl | Nc1cc(-c2ccc([N+](=O)[O-])cc2)no1 | 1.313 |
| methylsulfonyl | CS(=O)(=O)c1cc(N)on1 | 1.306 |
| 2-oxopropyl | CC(=O)Cc1cc(N)on1 | 1.309 |
| hydroxy | Nc1cc(O)no1 | 1.306 |

## Length of the C=N bond

| substituent | molecule | length of the C=N bond (Å) |
| --- | --- | --- |
| 4-aminophenyl | N=C(CCN)c1ccc(N)cc1 | 1.282 |
| isopropenyl | C=C(C)C(=N)CCN | 1.282 |
| chloromethyl | N=C(CCl)CCN | 1.268 |
| methoxy | COC(=N)CCN | 1.271 |
| mercapto | N=C(S)CCN | 1.273 |
| H | N=CCCN | 1.273 |
| propynyl | CC#CC(=N)CCN | 1.280 |

## Length of the C=O bond

| substituent | molecule | length of the C=O bond (Å) |
| --- | --- | --- |
| cyclopropyl | N#CCNC(=O)NCC1CC1 | 1.215 |
| acetamido | CC(=O)NCNC(=O)NCC#N | 1.218 |
| nitro | N#CCNC(=O)NC[N+](=O)[O-] | 1.210 |
| hydroxy | N#CCNC(=O)NCO | 1.218 |
| methyl | CCNC(=O)NCC#N | 1.217 |
| ethynyl | C#CCNC(=O)NCC#N | 1.213 |
| benzyl | N#CCNC(=O)NCCc1ccccc1 | 1.217 |
| dimethylamino | CN(C)CNC(=O)NCC#N | 1.216 |
| chloro | N#CCNC(=O)NCCl | 1.211 |
| phenyl | N#CCNC(=O)NCc1ccccc1 | 1.216 |
| cyano | N#CCNC(=O)NCC#N | 1.212 |
| mercapto | N#CCNC(=O)NCS | 1.217 |
| fluoro | N#CCNC(=O)NCF | 1.211 |
| trifluoromethyl | N#CCNC(=O)NCC(F)(F)F | 1.212 |
| carboxy | N#CCNC(=O)NCC(=O)O | 1.216 |
| hydroxymethyl | N#CCNC(=O)NCCO | 1.218 |
| tert-butyl | CC(C)(C)CNC(=O)NCC#N | 1.216 |
| ethyl | CCCNC(=O)NCC#N | 1.215 |
| vinyl | C=CCNC(=O)NCC#N | 1.215 |
| methoxy | COCNC(=O)NCC#N | 1.215 |